Calculated electron affinities of radicals (gas phase, 298.15 K, from a machine-learned potential, ±0.5 kcal/mol)

radical	anion	electron affinity (kcal/mol)
[C]#Cc1cc(Cl)cc(C(N)=O)n1	[C-]#Cc1cc(Cl)cc(C(N)=O)n1	89.6
C#Cc1cc(Cl)cc(C([NH])=O)n1	C#Cc1cc(Cl)cc(C([NH-])=O)n1	75.0
[C]#Cc1cc(S)cc(F)n1	[C-]#Cc1cc(S)cc(F)n1	85.9
C#Cc1cc([S])cc(F)n1	C#Cc1cc([S-])cc(F)n1	75.1
[CH2]C(=O)c1cc(C=C)nc(SC)c1	C=Cc1cc(C([CH2-])=O)cc(SC)n1	56.1
[CH2]C(=O)c1cc(C=C)cc(C2CC2)n1	C=Cc1cc(C([CH2-])=O)nc(C2CC2)c1	47.6